## Isomers of C7H13NO2 (calculated, gas phase, 298.15 K, ±0.8 kJ/mol)

isomer: ΔH relative to the lowest isomer listed (kJ/mol)
C[C@@H]1CCCC[C@H]1[N+](=O)[O-]: 0
C[C@@H]1CCCC[C@@H]1[N+](=O)[O-]: 10